**Acidities of CC(=O)NCC(=O)NCCN, calculated (gas phase, 298.15 K, ±2 kJ/mol)**

ion formed: atom, deprotonation enthalpy (kJ/mol)
CC(=O)[N-]CC(=O)NCCN: N, 1438.9
CC(=O)NCC(=O)[N-]CCN: N, 1445.5
[CH2-]C(=O)NCC(=O)NCCN: C, 1510.2
CC(=O)N[CH-]C(=O)NCCN: C, 1517.1